Calculated enthalpies of isomers (isolated molecules, 298.15 K, from a machine-learned potential, ±0.3 kcal/mol)

**C16H29N3O**

| isomer | relative enthalpy (kcal/mol) |
| --- | --- |
| O=C(N[C@@H]1CC[C@H]2CCCCC[C@@H]2CNC1)C1CNC1 | 0.0 |
| O=C(N[C@@H]1CC[C@@H]2CCCCC[C@@H]2CNC1)C1CNC1 | 2.2 |
| O=C(N[C@@H]1CC[C@@H]2CCCCC[C@H]2CNC1)C1CNC1 | 0.2 |
| O=C(N[C@@H]1CC[C@H]2CCCCC[C@H]2CNC1)C1CNC1 | 1.4 |

**C9H14O2**

| isomer | relative enthalpy (kcal/mol) |
| --- | --- |
| O=C(O)[C@@H]1CCC[C@H]1C1CC1 | 0.0 |
| O=C(O)[C@@H]1CCC[C@@H]1C1CC1 | 1.2 |